# Conformers of O=C(Cc1ccccc1)O/N=C/C1CCC1 (computed, gas phase, atoms numbered as in the SMILES, hydrogens last, ±0.1 kcal/mol)

conformer	shape	ΔE (kcal/mol)
1	O1-C2-C3-C4 -111°; C2-C3-C4-C5 -140°; O1-C2-O10-N11 -178°; C2-O10-N11-C12 -165°; N11-C12-C13-C14 -105°	0.00
2	O1-C2-C3-C4 -89°; C2-C3-C4-C5 -118°; O1-C2-O10-N11 1°; C2-O10-N11-C12 178°; N11-C12-C13-C14 -129°	0.64
3	O1-C2-C3-C4 -87°; C2-C3-C4-C5 -111°; O1-C2-O10-N11 5°; C2-O10-N11-C12 -171°; N11-C12-C13-C14 133°	0.73
4	O1-C2-C3-C4 100°; C2-C3-C4-C5 -67°; O1-C2-O10-N11 2°; C2-O10-N11-C12 -162°; N11-C12-C13-C14 -125°	0.76
5	O1-C2-C3-C4 -111°; C2-C3-C4-C5 -113°; O1-C2-O10-N11 -3°; C2-O10-N11-C12 159°; N11-C12-C13-C14 -131°	0.94